Geometry, calculated (isolated molecules, Å, at the energy minimum)

27
C11H13FO2
C 0.599 0.939 0.497
F -3.421 -0.316 0.308
O 1.385 -0.781 -1.010
C 1.203 -0.418 0.358
C -0.569 1.376 1.036
H -3.614 -0.462 -1.680
H -0.283 0.211 -1.737
H 0.523 -1.119 0.852
H 0.502 -0.965 -2.793
C -0.752 -1.854 -1.317
H -0.312 -2.844 -1.280
C 2.821 -1.275 2.040
C -2.032 -1.716 -0.961
H -1.329 0.760 1.486
C 0.573 3.108 0.230
H 3.317 0.138 0.559
H 3.804 -1.298 2.487
O 1.309 1.990 -0.002
C -0.584 2.798 0.863
C 2.555 -0.495 0.996
H -2.194 0.433 -1.095
H -1.350 3.488 1.167
H 2.061 -1.910 2.475
H 1.004 4.032 -0.110
C 0.185 -0.776 -1.768
C -2.812 -0.448 -0.941
H -2.589 -2.595 -0.659
SMILES: C=C[C@H](OC/C=C\CF)c1ccco1